A relaxed molecule, computed positions (Å). Atoms in the order of the SMILES, hydrogens last

atom x y z
C1 1.162 1.834 -1.786
P2 1.129 0.002 -1.715
C3 2.921 -0.317 -1.434
C4 0.416 -0.287 -0.006
C5 1.241 0.413 1.026
O6 0.994 1.516 1.461
C7 -1.055 0.123 0.022
C8 -1.741 -0.316 1.290
C9 -2.187 -1.746 1.411
C10 -3.204 -0.644 1.262
H11 1.725 2.120 -2.675
H12 0.150 2.220 -1.894
H13 1.622 2.287 -0.908
H14 3.435 -0.192 -2.387
H15 3.375 0.357 -0.708
H16 3.069 -1.348 -1.111
H17 0.509 -1.366 0.151
H18 2.148 -0.120 1.359
H19 -1.562 -0.322 -0.837
H20 -1.129 1.207 -0.079
H21 -1.374 0.151 2.193
H22 -2.026 -2.389 0.557
H23 -2.104 -2.234 2.370
H24 -3.712 -0.560 0.313
H25 -3.802 -0.387 2.122

Bonds of each atom but hydrogen, with their lengths:
C1: P2 1.834, H11 1.090, H12 1.088, H13 1.090
P2: C1 1.834, C3 1.842, C4 1.874
C3: P2 1.842, H14 1.090, H15 1.090, H16 1.091
C4: P2 1.874, C5 1.495, C7 1.527, H17 1.094
C5: C4 1.495, O6 1.211, H18 1.103
O6: C5 1.211
C7: C4 1.527, C8 1.507, H19 1.092, H20 1.091
C8: C7 1.507, C9 1.503, C10 1.500, H21 1.081
C9: C8 1.503, C10 1.507, H22 1.081, H23 1.079
C10: C8 1.500, C9 1.507, H24 1.080, H25 1.079

Double bond: C5=O6

SMILES: CP(C)[C@@H](C=O)CC1CC1